# Calculated conformers (gas phase, atoms numbered as in the SMILES, hydrogens last, machine-learned potential, ±0.1 kcal/mol)

## NNc1cccc(/C=N/c2ccnc(O)c2)c1

conformer: shape | energy above the lowest (kcal/mol)
1: H18-N1-N2-C3 -34°; N1-N2-C3-C4 161°; C6-C7-C8-N9 180°; C8-N9-C10-C11 132°; N13-C14-O15-H27 0° | 0.00
2: H18-N1-N2-C3 -34°; N1-N2-C3-C4 -26°; C6-C7-C8-N9 180°; C8-N9-C10-C11 -133°; N13-C14-O15-H27 0° | 0.53
3: H18-N1-N2-C3 -34°; N1-N2-C3-C4 158°; C6-C7-C8-N9 1°; C8-N9-C10-C11 -133°; N13-C14-O15-H27 0° | 0.88
4: H18-N1-N2-C3 -93°; N1-N2-C3-C4 162°; C6-C7-C8-N9 179°; C8-N9-C10-C11 134°; N13-C14-O15-H27 0° | 1.56
5: H18-N1-N2-C3 -34°; N1-N2-C3-C4 -23°; C6-C7-C8-N9 1°; C8-N9-C10-C11 -88°; N13-C14-O15-H27 0° | 1.77

## NNc1cccc(/C=N\c2ccnc(O)c2)c1

1: H18-N1-N2-C3 -84°; N1-N2-C3-C4 24°; C6-C7-C8-N9 -160°; C8-N9-C10-C11 -108°; N13-C14-O15-H27 -1° | 0.00
2: H18-N1-N2-C3 -35°; N1-N2-C3-C4 -24°; C6-C7-C8-N9 160°; C8-N9-C10-C11 -74°; N13-C14-O15-H27 -1° | 0.09
3: H18-N1-N2-C3 -89°; N1-N2-C3-C4 165°; C6-C7-C8-N9 -155°; C8-N9-C10-C11 -111°; N13-C14-O15-H27 -2° | 0.40
4: H18-N1-N2-C3 -34°; N1-N2-C3-C4 159°; C6-C7-C8-N9 -20°; C8-N9-C10-C11 -76°; N13-C14-O15-H27 -1° | 0.57
5: H18-N1-N2-C3 -34°; N1-N2-C3-C4 -24°; C6-C7-C8-N9 -19°; C8-N9-C10-C11 -76°; N13-C14-O15-H27 -1° | 0.60

## NNc1cccc(CCO)c1

1: H12-N1-N2-C3 -34°; N1-N2-C3-C4 -25°; C6-C7-C8-C9 -84°; C7-C8-C9-O10 -63°; C8-C9-O10-H22 58° | 0.00
2: H12-N1-N2-C3 -84°; N1-N2-C3-C4 -158°; C6-C7-C8-C9 82°; C7-C8-C9-O10 61°; C8-C9-O10-H22 -58° | 0.05
3: H12-N1-N2-C3 -84°; N1-N2-C3-C4 25°; C6-C7-C8-C9 -93°; C7-C8-C9-O10 62°; C8-C9-O10-H22 -56° | 0.16
4: H12-N1-N2-C3 -91°; N1-N2-C3-C4 159°; C6-C7-C8-C9 -99°; C7-C8-C9-O10 62°; C8-C9-O10-H22 -53° | 1.03
5: H12-N1-N2-C3 -34°; N1-N2-C3-C4 -25°; C6-C7-C8-C9 -90°; C7-C8-C9-O10 180°; C8-C9-O10-H22 -180° | 1.39

## NNc1cccc(CNc2cncc(CO)c2)c1

1: H19-N1-N2-C3 34°; N1-N2-C3-C4 25°; C6-C7-C8-N9 83°; C7-C8-N9-C10 -167°; C8-N9-C10-C11 163° | 0.00
2: H19-N1-N2-C3 35°; N1-N2-C3-C4 25°; C6-C7-C8-N9 115°; C7-C8-N9-C10 -172°; C8-N9-C10-C11 -19° | 0.24
3: H19-N1-N2-C3 84°; N1-N2-C3-C4 -24°; C6-C7-C8-N9 -26°; C7-C8-N9-C10 -80°; C8-N9-C10-C11 20° | 0.29
4: H19-N1-N2-C3 32°; N1-N2-C3-C4 -154°; C6-C7-C8-N9 169°; C7-C8-N9-C10 -59°; C8-N9-C10-C11 -22° | 0.30
5: H19-N1-N2-C3 -92°; N1-N2-C3-C4 -24°; C6-C7-C8-N9 -54°; C7-C8-N9-C10 -175°; C8-N9-C10-C11 166° | 0.82

## NNc1cccc(CO)c1

1: H11-N1-N2-C3 34°; N1-N2-C3-C4 -159°; C6-C7-C8-O9 -137°; C7-C8-O9-H19 56° | 0.00
2: H11-N1-N2-C3 85°; N1-N2-C3-C4 -26°; C6-C7-C8-O9 -148°; C7-C8-O9-H19 58° | 0.18
3: H11-N1-N2-C3 84°; N1-N2-C3-C4 158°; C6-C7-C8-O9 -148°; C7-C8-O9-H19 -174° | 0.99
4: H11-N1-N2-C3 -92°; N1-N2-C3-C4 158°; C6-C7-C8-O9 50°; C7-C8-O9-H19 52° | 1.40
5: H11-N1-N2-C3 84°; N1-N2-C3-C4 -25°; C6-C7-C8-O9 32°; C7-C8-O9-H19 -173° | 1.54

## NNc1cccc(Cl)c1

1: H10-N1-N2-C3 83°; N1-N2-C3-C4 159° | 0.00
2: H10-N1-N2-C3 -35°; N1-N2-C3-C4 -23° | 0.17
3: H10-N1-N2-C3 -148°; N1-N2-C3-C4 -160° | 0.92
4: H10-N1-N2-C3 -148°; N1-N2-C3-C4 22° | 1.02